Conformers (calculated, isolated molecules, atoms numbered as in the SMILES, hydrogens last, from a machine-learned potential, ±0.4 kJ/mol):

CN(C)c1ccc(OS(C)(=O)=O)cc1:

{"conformer": "1", "shape": "C1-N2-C4-C5 163°; C6-C7-O8-S9 72°; C7-O8-S9-C10 69°", "energy_above_the_lowest_kj_per_mol": 0.00}
{"conformer": "2", "shape": "C1-N2-C4-C5 -164°; C6-C7-O8-S9 74°; C7-O8-S9-C10 69°", "energy_above_the_lowest_kj_per_mol": 0.23}
{"conformer": "3", "shape": "C1-N2-C4-C5 -163°; C6-C7-O8-S9 -94°; C7-O8-S9-C10 180°", "energy_above_the_lowest_kj_per_mol": 2.77}

C#CCN(C=O)Cc1ccc(C(F)(F)F)cc1:

{"conformer": "1", "shape": "C2-C3-N4-C5 123°; C3-N4-C5-O6 173°; C3-N4-C7-C8 -72°; N4-C7-C8-C9 -69°; C10-C11-C12-F13 -153°", "energy_above_the_lowest_kj_per_mol": 0.00}
{"conformer": "2", "shape": "C2-C3-N4-C5 124°; C3-N4-C5-O6 173°; C3-N4-C7-C8 -72°; N4-C7-C8-C9 -71°; C10-C11-C12-F13 -86°", "energy_above_the_lowest_kj_per_mol": 0.04}
{"conformer": "3", "shape": "C2-C3-N4-C5 126°; C3-N4-C5-O6 172°; C3-N4-C7-C8 -71°; N4-C7-C8-C9 104°; C10-C11-C12-F13 51°", "energy_above_the_lowest_kj_per_mol": 0.24}
{"conformer": "4", "shape": "C2-C3-N4-C5 125°; C3-N4-C5-O6 172°; C3-N4-C7-C8 -71°; N4-C7-C8-C9 -72°; C10-C11-C12-F13 -120°", "energy_above_the_lowest_kj_per_mol": 0.25}
{"conformer": "5", "shape": "C2-C3-N4-C5 124°; C3-N4-C5-O6 173°; C3-N4-C7-C8 -73°; N4-C7-C8-C9 104°; C10-C11-C12-F13 67°", "energy_above_the_lowest_kj_per_mol": 0.28}

CC(C)(C)/C=C/N[N+](=O)[O-]:

{"conformer": "1", "shape": "C1-C2-C5-C6 2°; C5-C6-N7-N8 156°; C6-N7-N8-O9 20°", "energy_above_the_lowest_kj_per_mol": 0.00}
{"conformer": "2", "shape": "C1-C2-C5-C6 120°; C5-C6-N7-N8 21°; C6-N7-N8-O9 161°", "energy_above_the_lowest_kj_per_mol": 9.98}
{"conformer": "3", "shape": "C1-C2-C5-C6 0°; C5-C6-N7-N8 3°; C6-N7-N8-O9 -4°", "energy_above_the_lowest_kj_per_mol": 10.27}

N#Cc1ccc(C(N)=O)cn1:

{"conformer": "1", "shape": "C5-C6-C7-N8 163°; C6-C7-N8-H14 -18°", "energy_above_the_lowest_kj_per_mol": 0.00}
{"conformer": "2", "shape": "C5-C6-C7-N8 -22°; C6-C7-N8-H14 -22°", "energy_above_the_lowest_kj_per_mol": 3.48}

O=CNC(=O)NS:

{"conformer": "1", "shape": "O1-C2-N3-C4 180°; C2-N3-C4-O5 0°; N3-C4-N6-S7 3°; C4-N6-S7-H11 -92°", "energy_above_the_lowest_kj_per_mol": 0.00}
{"conformer": "2", "shape": "O1-C2-N3-C4 0°; C2-N3-C4-O5 180°; N3-C4-N6-S7 180°; C4-N6-S7-H11 0°; hydrogen bond N6-H···O1 1.90 Å", "energy_above_the_lowest_kj_per_mol": 8.03}
{"conformer": "3", "shape": "O1-C2-N3-C4 -178°; C2-N3-C4-O5 2°; N3-C4-N6-S7 -177°; C4-N6-S7-H11 -77°", "energy_above_the_lowest_kj_per_mol": 13.72}
{"conformer": "4", "shape": "O1-C2-N3-C4 11°; C2-N3-C4-O5 134°; N3-C4-N6-S7 -30°; C4-N6-S7-H11 98°", "energy_above_the_lowest_kj_per_mol": 21.38}
{"conformer": "5", "shape": "O1-C2-N3-C4 2°; C2-N3-C4-O5 0°; N3-C4-N6-S7 -1°; C4-N6-S7-H11 90°", "energy_above_the_lowest_kj_per_mol": 27.20}

CSC(=O)/C=C\[C@@H](O)C#N:

{"conformer": "1", "shape": "C1-S2-C3-O4 -1°; S2-C3-C5-C6 -163°; C5-C6-C7-O8 -61°; C6-C7-O8-H17 64°; hydrogen bond O8-H···O4 1.84 Å", "energy_above_the_lowest_kj_per_mol": 0.00}
{"conformer": "2", "shape": "C1-S2-C3-O4 0°; S2-C3-C5-C6 166°; C5-C6-C7-O8 72°; C6-C7-O8-H17 -74°; hydrogen bond O8-H···O4 1.97 Å", "energy_above_the_lowest_kj_per_mol": 0.61}
{"conformer": "3", "shape": "C1-S2-C3-O4 1°; S2-C3-C5-C6 -177°; C5-C6-C7-O8 162°; C6-C7-O8-H17 180°", "energy_above_the_lowest_kj_per_mol": 5.94}